**Conformers (computed, gas phase, atoms numbered as in the SMILES, hydrogens last, machine-learned potential, ±0.4 kJ/mol)**

**C=C(/C=C/O)CC(C)=O**

| conformer | shape | relative energy (kJ/mol) |
| --- | --- | --- |
| 1 | C1-C2-C3-C4 179°; C3-C4-O5-H14 0°; C1-C2-C6-C7 113°; C2-C6-C7-C8 -54° | 0.0 |
| 2 | C1-C2-C3-C4 180°; C3-C4-O5-H14 -177°; C1-C2-C6-C7 112°; C2-C6-C7-C8 -57° | 1.0 |
| 3 | C1-C2-C3-C4 177°; C3-C4-O5-H14 0°; C1-C2-C6-C7 14°; C2-C6-C7-C8 81° | 8.4 |
| 4 | C1-C2-C3-C4 179°; C3-C4-O5-H14 -1°; C1-C2-C6-C7 108°; C2-C6-C7-C8 165° | 8.7 |

19
C=C(/C=C/O)CC(C)=O conformer 1, 0.0 kJ/mol
C -0.835 0.615 1.967
C -0.671 0.456 0.644
C -1.460 -0.521 -0.095
C -1.368 -0.727 -1.416
O -2.104 -1.623 -2.119
C 0.341 1.277 -0.113
C 1.500 0.452 -0.657
C 2.253 -0.397 0.332
O 1.796 0.487 -1.831
H -1.554 0.024 2.516
H -0.258 1.344 2.519
H -2.171 -1.108 0.479
H -0.684 -0.192 -2.059
H -2.699 -2.080 -1.518
H -0.116 1.792 -0.957
H 0.759 2.026 0.562
H 3.126 -0.828 -0.147
H 2.546 0.193 1.200
H 1.598 -1.191 0.694

19
C=C(/C=C/O)CC(C)=O conformer 2, 1.0 kJ/mol
C 1.680 1.511 0.368
C 1.027 0.376 0.071
C 0.937 -0.097 -1.303
C 0.310 -1.223 -1.667
O 0.280 -1.606 -2.973
C 0.355 -0.431 1.153
C -1.162 -0.430 1.040
C -1.842 0.912 1.059
O -1.785 -1.465 0.937
H 2.156 2.098 -0.404
H 1.754 1.865 1.386
H 1.411 0.498 -2.074
H -0.196 -1.872 -0.965
H -0.241 -2.405 -3.053
H 0.616 -0.003 2.123
H 0.684 -1.470 1.136
H -1.583 1.455 0.150
H -1.486 1.509 1.898
H -2.917 0.778 1.117

19
C=C(/C=C/O)CC(C)=O conformer 3, 8.4 kJ/mol
C -1.335 0.001 -1.263
C -0.505 -0.447 -0.310
C -0.970 -1.427 0.665
C -0.207 -1.983 1.614
O -0.621 -2.906 2.519
C 0.936 0.004 -0.220
C 1.221 1.226 -1.067
C 0.832 2.557 -0.477
O 1.741 1.132 -2.157
H -2.356 -0.354 -1.312
H -1.018 0.703 -2.020
H -2.009 -1.730 0.587
H 0.838 -1.748 1.751
H -1.550 -3.099 2.366
H 1.170 0.239 0.821
H 1.596 -0.801 -0.545
H 0.912 3.336 -1.229
H -0.179 2.514 -0.076
H 1.503 2.784 0.353

19
C=C(/C=C/O)CC(C)=O conformer 4, 8.7 kJ/mol
C -1.354 -1.632 -1.377
C -0.473 -1.020 -0.573
C -0.086 -1.618 0.698
C 0.792 -1.081 1.552
O 1.171 -1.615 2.742
C 0.137 0.292 -0.967
C -0.374 1.489 -0.176
C 0.448 2.747 -0.301
O -1.377 1.441 0.496
H -1.806 -2.574 -1.098
H -1.644 -1.199 -2.324
H -0.556 -2.562 0.954
H 1.295 -0.142 1.376
H 0.690 -2.435 2.882
H 1.227 0.263 -0.889
H -0.083 0.503 -2.017
H 0.712 2.936 -1.341
H 1.381 2.619 0.251
H -0.098 3.590 0.111

**COCC[C@H](C#N)CCl**

| conformer | shape | relative energy (kJ/mol) |
| --- | --- | --- |
| 1 | C1-O2-C3-C4 180°; O2-C3-C4-C5 -58°; C3-C4-C5-C6 -59°; C4-C5-C8-Cl9 -65° | 0.0 |
| 2 | C1-O2-C3-C4 180°; O2-C3-C4-C5 -60°; C3-C4-C5-C6 -64°; C4-C5-C8-Cl9 60° | 0.5 |
| 3 | C1-O2-C3-C4 178°; O2-C3-C4-C5 52°; C3-C4-C5-C6 178°; C4-C5-C8-Cl9 56° | 1.7 |
| 4 | C1-O2-C3-C4 -177°; O2-C3-C4-C5 61°; C3-C4-C5-C6 45°; C4-C5-C8-Cl9 -66° | 2.6 |
| 5 | C1-O2-C3-C4 179°; O2-C3-C4-C5 68°; C3-C4-C5-C6 57°; C4-C5-C8-Cl9 -169° | 4.2 |

19
COCC[C@H](C#N)CCl conformer 1, 0.0 kJ/mol
C 2.314 0.772 1.723
O 1.540 0.314 0.637
C 0.495 -0.530 1.062
C -0.281 -0.966 -0.161
C -0.835 0.221 -0.952
C -1.728 1.023 -0.107
N -2.450 1.628 0.564
C -1.620 -0.204 -2.192
Cl -0.552 -1.002 -3.371
H 2.784 -0.064 2.249
H 1.700 1.334 2.433
H 3.084 1.422 1.322
H -0.156 0.003 1.766
H 0.901 -1.407 1.579
H -1.103 -1.616 0.146
H 0.373 -1.535 -0.820
H -0.006 0.860 -1.255
H -2.405 -0.909 -1.934
H -2.056 0.656 -2.689

19
COCC[C@H](C#N)CCl conformer 2, 0.5 kJ/mol
C 1.910 1.409 1.840
O 0.792 1.129 1.027
C 1.169 0.490 -0.173
C -0.082 0.224 -0.978
C -1.071 -0.669 -0.224
C -0.496 -1.999 0.010
N -0.022 -3.036 0.198
C -2.426 -0.769 -0.910
Cl -2.305 -1.435 -2.558
H 2.608 2.077 1.329
H 2.437 0.490 2.112
H 1.544 1.893 2.740
H 1.854 1.127 -0.743
H 1.690 -0.449 0.049
H -0.580 1.171 -1.191
H 0.183 -0.238 -1.928
H -1.245 -0.222 0.757
H -2.860 0.223 -0.999
H -3.100 -1.416 -0.358

19
COCC[C@H](C#N)CCl conformer 3, 1.7 kJ/mol
C -0.524 -1.065 -2.561
O -0.163 -1.022 -1.198
C -1.075 -0.252 -0.444
C -0.659 -0.301 1.009
C 0.814 0.078 1.206
C 1.144 0.070 2.635
N 1.396 0.060 3.764
C 1.210 1.405 0.568
Cl 0.208 2.761 1.146
H -0.567 -0.058 -2.988
H -1.499 -1.543 -2.693
H 0.233 -1.644 -3.081
H -2.090 -0.651 -0.551
H -1.089 0.781 -0.812
H -0.805 -1.308 1.400
H -1.291 0.375 1.584
H 1.431 -0.682 0.723
H 2.241 1.652 0.801
H 1.085 1.345 -0.508

19
COCC[C@H](C#N)CCl conformer 4, 2.6 kJ/mol
C 2.092 -1.534 -0.477
O 0.764 -1.084 -0.323
C 0.496 0.022 -1.158
C -0.909 0.520 -0.900
C -1.170 1.014 0.533
C -0.068 1.863 1.001
N 0.816 2.512 1.366
C -1.386 -0.101 1.559
Cl -2.894 -0.980 1.203
H 2.803 -0.756 -0.189
H 2.288 -1.829 -1.512
H 2.219 -2.397 0.171
H 1.226 0.817 -0.966
H 0.590 -0.270 -2.210
H -1.102 1.341 -1.591
H -1.629 -0.268 -1.118
H -2.069 1.632 0.527
H -1.492 0.315 2.556
H -0.575 -0.818 1.528

**Nc1ccc(N(CC(=O)O)C(=O)O)cc1**

| conformer | shape | relative energy (kJ/mol) |
| --- | --- | --- |
| 1 | H16-N1-C2-C3 -26°; C4-C5-N6-C7 -89°; C5-N6-C7-C8 -88°; N6-C7-C8-O9 2°; C7-C8-O10-H22 180° | 0.0 |
| 2 | H16-N1-C2-C3 -155°; C4-C5-N6-C7 -129°; C5-N6-C7-C8 -99°; N6-C7-C8-O9 10°; C7-C8-O10-H22 -179° | 5.5 |
| 3 | H16-N1-C2-C3 157°; C4-C5-N6-C7 68°; C5-N6-C7-C8 -106°; N6-C7-C8-O9 -164°; C7-C8-O10-H22 -179° | 6.8 |
| 4 | H16-N1-C2-C3 26°; C4-C5-N6-C7 -134°; C5-N6-C7-C8 -104°; N6-C7-C8-O9 -167°; C7-C8-O10-H22 180° | 10.4 |

**C=C(C)/C=C/C(=C)Br**

| conformer | shape | relative energy (kJ/mol) |
| --- | --- | --- |
| 1 | C1-C2-C4-C5 180°; C4-C5-C6-C7 180° | 0.0 |
| 2 | C1-C2-C4-C5 178°; C4-C5-C6-C7 -39° | 10.6 |
| 3 | C1-C2-C4-C5 35°; C4-C5-C6-C7 -180° | 12.7 |
| 4 | C1-C2-C4-C5 -35°; C4-C5-C6-C7 -38° | 23.4 |

17
C=C(C)/C=C/C(=C)Br conformer 1, 0.0 kJ/mol
C 0.528 2.730 -0.153
C 0.644 1.396 -0.247
C 1.868 0.753 -0.827
C -0.446 0.550 0.223
C -0.438 -0.793 0.176
C -1.497 -1.677 0.628
C -1.432 -3.011 0.554
Br -3.059 -0.891 1.365
H -0.360 3.183 0.267
H 1.315 3.388 -0.490
H 1.614 0.143 -1.694
H 2.587 1.507 -1.137
H 2.349 0.098 -0.098
H -1.311 1.057 0.631
H 0.420 -1.316 -0.231
H -2.234 -3.644 0.897
H -0.547 -3.471 0.135

17
C=C(C)/C=C/C(=C)Br conformer 2, 10.6 kJ/mol
C 1.537 -1.913 0.847
C 1.050 -0.666 0.751
C 1.685 0.487 1.469
C -0.128 -0.421 -0.072
C -0.724 0.774 -0.221
C -1.887 0.970 -1.083
C -2.098 0.406 -2.271
Br -3.189 2.159 -0.367
H 1.067 -2.736 0.326
H 2.407 -2.132 1.449
H 2.549 0.156 2.039
H 0.979 0.956 2.156
H 2.008 1.253 0.764
H -0.549 -1.280 -0.583
H -0.371 1.641 0.323
H -3.005 0.573 -2.830
H -1.333 -0.228 -2.696

17
C=C(C)/C=C/C(=C)Br conformer 3, 12.7 kJ/mol
C 1.252 -1.364 -1.281
C 0.001 -1.234 -0.822
C -1.140 -2.043 -1.370
C -0.339 -0.313 0.271
C 0.247 0.877 0.466
C -0.035 1.813 1.540
C 0.580 2.993 1.675
Br -1.347 1.326 2.821
H 1.478 -2.040 -2.093
H 2.072 -0.815 -0.842
H -0.800 -2.738 -2.135
H -1.619 -2.613 -0.572
H -1.902 -1.394 -1.802
H -1.134 -0.621 0.940
H 1.003 1.220 -0.232
H 0.355 3.667 2.486
H 1.328 3.281 0.949

17
C=C(C)/C=C/C(=C)Br conformer 4, 23.4 kJ/mol
C 2.128 0.807 -0.315
C 1.145 0.057 -0.826
C 1.301 -0.700 -2.114
C -0.163 -0.061 -0.167
C -0.347 -0.079 1.162
C -1.670 -0.132 1.776
C -2.766 0.495 1.349
Br -1.764 -1.218 3.336
H 3.092 0.867 -0.801
H 1.984 1.384 0.588
H 2.281 -0.530 -2.554
H 1.173 -1.770 -1.950
H 0.541 -0.391 -2.833
H -1.028 -0.179 -0.813
H 0.507 -0.081 1.828
H -2.696 1.154 0.495
H -3.719 0.376 1.839

**CC(=O)NCCOS(=O)(=O)O**

| conformer | shape | relative energy (kJ/mol) |
| --- | --- | --- |
| 1 | C1-C2-N4-C5 177°; C2-N4-C5-C6 -46°; N4-C5-C6-O7 -59°; C5-C6-O7-S8 93°; C6-O7-S8-O9 146°; hydrogen bond O11-H···O3 1.70 Å | 0.0 |
| 2 | C1-C2-N4-C5 -176°; C2-N4-C5-C6 47°; N4-C5-C6-O7 50°; C5-C6-O7-S8 -140°; C6-O7-S8-O9 -31°; hydrogen bond O11-H···O3 1.80 Å | 1.2 |
| 3 | C1-C2-N4-C5 39°; C2-N4-C5-C6 81°; N4-C5-C6-O7 -57°; C5-C6-O7-S8 126°; C6-O7-S8-O9 -179°; hydrogen bond O11-H···O3 1.73 Å | 1.8 |
| 4 | C1-C2-N4-C5 35°; C2-N4-C5-C6 96°; N4-C5-C6-O7 -48°; C5-C6-O7-S8 106°; C6-O7-S8-O9 -21°; hydrogen bond N4-H···O9 2.25 Å; hydrogen bond O11-H···O3 1.69 Å | 4.9 |
| 5 | C1-C2-N4-C5 -176°; C2-N4-C5-C6 77°; N4-C5-C6-O7 63°; C5-C6-O7-S8 172°; C6-O7-S8-O9 -43° | 9.9 |

**COc1ccc([P@H]Cc2ccc(F)cc2)cc1**

| conformer | shape | relative energy (kJ/mol) |
| --- | --- | --- |
| 1 | C1-O2-C3-C4 -1°; C5-C6-P7-C8 84°; C6-P7-C8-C9 -47°; P7-C8-C9-C10 -85° | 0.0 |
| 2 | C1-O2-C3-C4 1°; C5-C6-P7-C8 -98°; C6-P7-C8-C9 -48°; P7-C8-C9-C10 93° | 0.6 |
| 3 | C1-O2-C3-C4 179°; C5-C6-P7-C8 71°; C6-P7-C8-C9 69°; P7-C8-C9-C10 -94° | 2.1 |
| 4 | C1-O2-C3-C4 180°; C5-C6-P7-C8 -100°; C6-P7-C8-C9 69°; P7-C8-C9-C10 -95° | 3.3 |